**Bond dissociation enthalpies, calculated (isolated molecules, 298.15 K, ±2 kJ/mol)**

C=COC(C=O)C=Cc1ccc(C#N)cc1:

| bond | radicals formed | bond dissociation enthalpy (kJ/mol) |
| --- | --- | --- |
| C-O | [CH]=C + N#Cc1ccc(C=CC([O])C=O)cc1 | 424 |
| C-O | C=C[O] + N#Cc1ccc(C=C[CH]C=O)cc1 | 171 |
| C-C | C=CO[CH]C=Cc1ccc(C#N)cc1 + [CH]=O | 251 |
| C-C | C=CO[CH]C=O + [CH]=Cc1ccc(C#N)cc1 | 368 |
| C-C | [CH]=CC(C=O)OC=C + N#Cc1cc[c]cc1 | 494 |
| C-C | C=COC(C=O)C=Cc1cc[c]cc1 + [C]#N | 561 |
| C-H | [CH]=COC(C=O)C=Cc1ccc(C#N)cc1 + [H] | 472 |
| C-H | C=[C]OC(C=O)C=Cc1ccc(C#N)cc1 + [H] | 463 |
| C-H | C=CO[C](C=O)C=Cc1ccc(C#N)cc1 + [H] | 307 |
| C-H | C=COC([C]=O)C=Cc1ccc(C#N)cc1 + [H] | 377 |
| C-H | C=COC([C]=Cc1ccc(C#N)cc1)C=O + [H] | 462 |
| C-H | C=COC(C=O)C=[C]c1ccc(C#N)cc1 + [H] | 435 |
| C-H | C=COC(C=O)C=Cc1[c]cc(C#N)cc1 + [H] | 474 |
| C-H | C=COC(C=O)C=Cc1c[c]c(C#N)cc1 + [H] | 479 |

C=COC(Cl)C=CCC:

| bond | radicals formed | bond dissociation enthalpy (kJ/mol) |
| --- | --- | --- |
| C-O | [CH]=C + CCC=CC([O])Cl | 420 |
| C-O | C=C[O] + CCC=C[CH]Cl | 215 |
| C-Cl | C=CO[CH]C=CCC + [Cl] | 291 |
| C-C | C=CO[CH]Cl + [CH]=CCC | 423 |
| C-C | [CH]=CC(Cl)OC=C + [CH2]C | 426 |
| C-C | [CH2]C=CC(Cl)OC=C + [CH3] | 315 |
| C-H | [CH]=COC(Cl)C=CCC + [H] | 473 |
| C-H | C=[C]OC(Cl)C=CCC + [H] | 463 |
| C-H | C=CO[C](Cl)C=CCC + [H] | 360 |
| C-H | C=COC(Cl)[C]=CCC + [H] | 465 |
| C-H | C=COC(Cl)C=[C]CC + [H] | 454 |
| C-H | C=COC(Cl)C=C[CH]C + [H] | 355 |
| C-H | [CH2]CC=CC(Cl)OC=C + [H] | 426 |